Bonds broken and formed (computed, isolated molecules, 298.15 K, bond dissociation enthalpies in kJ/mol, ±2 kJ/mol)

O=C(C=CCF)CCl + hydrogen sulfide, S -> O=C(C=CS)CCl + fluoromethane, CF: ΔH 10 kJ/mol
  broken: C-C in O=C(C=CCF)CCl 432, S-H in hydrogen sulfide, S 380
  formed: C-S in O=C(C=CS)CCl 379, C-H in fluoromethane, CF 423